Geometry and vibrations (computed, isolated molecules, Å, at the energy minimum)

**COC(=O)CC(=O)/C=C(/O)CN, C7H11NO4**

23
C7H11NO4
H -0.4864 -1.9585 -1.5410
H 1.9734 -1.0897 -1.1672
O 2.8072 -0.7677 1.9137
N -4.0610 0.5687 -0.4263
C -2.6272 0.4460 -0.1413
C 2.5621 -0.4263 0.7865
H -4.2903 1.4760 -0.7999
H 4.2861 2.2594 0.4477
H -3.7826 -0.8295 -1.5657
O -2.9423 -1.3099 -1.7399
C 0.2297 -0.4956 -0.0763
H -4.6188 0.4264 0.4007
H 1.5372 -2.1769 0.1606
H -2.0850 1.3556 -0.3880
C 3.9261 1.4396 1.0583
H 3.3432 1.8106 1.8973
O 3.0972 0.6528 0.1977
H 4.7546 0.8452 1.4340
C -2.0564 -0.7038 -0.9535
O 0.0218 0.4665 0.6489
C -0.7718 -1.1216 -0.9196
H -2.4312 0.2660 0.9127
C 1.6143 -1.1330 -0.1391

Vibrational wavenumbers, cm⁻¹: 22, 30, 60, 78, 118, 146, 165, 168, 231, 236, 261, 294, 349, 406, 413, 507, 580, 592, 631, 703, 798, 825, 835, 879, 891, 903, 908, 954, 972, 1065, 1084, 1114, 1171, 1177, 1186, 1221, 1282, 1296, 1331, 1347, 1357, 1380, 1456, 1458, 1481, 1492, 1496, 1508, 1660, 1666, 1733, 1806, 3065, 3071, 3089, 3129, 3132, 3148, 3179, 3196, 3409, 3557, 3640
Zero-point energy: 116.3 kcal/mol
Entropy at 298.15 K (vibrations below 60 cm^-1 counted as 60): 480.8 J/(mol K)
Rotational constants (GHz): 2.420, 0.369, 0.346

**COC(=O)CC(=O)/C=C(\O)CN, C7H11NO4**

23
C7H11NO4
C -0.5102 0.1477 -0.7203
O 1.3059 -1.7824 1.6646
C -0.3048 0.9447 -1.8034
C -0.4485 2.4355 -1.7996
H -0.2284 -3.1301 0.1880
O 0.0412 0.4733 -2.9921
H 1.5785 -1.6162 3.7157
H 3.0217 -1.4703 2.6729
C 1.9776 -1.2069 2.7918
H 1.8487 -0.1278 2.7937
H -1.7025 -2.1889 0.5363
C -0.0137 -1.5522 1.6291
H -1.0439 2.6957 -2.6813
H -1.9540 2.7409 -0.4545
O -0.0332 -1.8326 -1.8976
C -0.3532 -1.2790 -0.8391
H -0.8596 3.9409 -0.4942
H 0.5461 2.8529 -1.9646
C -0.6256 -2.1383 0.3843
N -0.9660 2.9382 -0.5391
H 0.1102 -0.5104 -2.8849
H -0.7764 0.5984 0.2218
O -0.6098 -0.9333 2.4726

Vibrational wavenumbers, cm⁻¹: 17, 25, 66, 92, 128, 144, 158, 163, 215, 230, 290, 290, 390, 416, 466, 526, 543, 589, 648, 701, 804, 833, 842, 880, 928, 938, 943, 980, 1005, 1062, 1108, 1154, 1184, 1186, 1191, 1220, 1251, 1290, 1318, 1339, 1394, 1427, 1461, 1478, 1481, 1492, 1497, 1508, 1652, 1666, 1695, 1796, 3007, 3067, 3076, 3084, 3150, 3155, 3183, 3214, 3238, 3520, 3609
Zero-point energy: 116.4 kcal/mol
Entropy at 298.15 K (vibrations below 60 cm^-1 counted as 60): 476.8 J/(mol K)
Rotational constants (GHz): 1.303, 0.539, 0.443

**COC(=O)CC(=O)/C=C(\O)CO, C7H10O5**

22
C7H10O5
H 0.7846 -2.8981 1.1966
H -0.8710 2.7474 -0.1559
O 0.0017 -3.0861 1.7177
C 1.0290 1.7544 0.0293
H -1.9632 -3.4396 1.4528
H 2.7298 2.6301 -2.5475
H -0.9991 -3.7715 0.0229
H -2.6404 -0.8558 -0.8294
H 3.3309 2.6322 -0.8648
C 2.6694 2.1494 -1.5786
O 1.8432 1.1939 0.7178
C -0.8042 -0.5893 0.6192
H -0.4953 2.0575 1.4522
C -0.4309 1.9101 0.3751
C -1.2074 0.6544 0.0129
O -2.4898 -1.7870 -0.5258
H 2.9300 1.0971 -1.6519
C -1.4651 -1.7359 0.3119
O 1.3046 2.2938 -1.1641
H 0.0144 -0.6109 1.3190
C -1.1163 -3.0855 0.8664
O -2.1547 0.7393 -0.7757

Vibrational wavenumbers, cm⁻¹: 16, 30, 63, 96, 134, 149, 163, 163, 212, 278, 288, 308, 370, 430, 464, 529, 557, 588, 659, 701, 808, 828, 901, 928, 932, 954, 984, 995, 1051, 1121, 1142, 1186, 1190, 1218, 1219, 1246, 1284, 1343, 1364, 1401, 1422, 1468, 1472, 1481, 1490, 1497, 1507, 1657, 1695, 1791, 3032, 3068, 3084, 3103, 3151, 3168, 3185, 3236, 3244, 3841
Zero-point energy: 108.5 kcal/mol
Entropy at 298.15 K (vibrations below 60 cm^-1 counted as 60): 473.5 J/(mol K)
Rotational constants (GHz): 1.439, 0.499, 0.417